Enthalpies of isomers (calculated, gas phase, 298.15 K)

**C8H14F4NPS (±1 kJ/mol)**

| isomer | enthalpy above the lowest of these (kJ/mol) |
| --- | --- |
| CP(C)[C@H]1CN[C@](F)(C(F)(F)F)CCS1 | 0.0 |
| CP(C)[C@H]1CN[C@@](F)(C(F)(F)F)CCS1 | 5.2 |

**C9H9BrO2S (±1 kJ/mol)**

| isomer | enthalpy above the lowest of these (kJ/mol) |
| --- | --- |
| CS(=O)(=O)c1cccc(/C=C\Br)c1 | 3.9 |
| CS(=O)(=O)c1cccc(/C=C/Br)c1 | 0.0 |

**C4H3BrOS (±1.4 kJ/mol)**

| isomer | enthalpy above the lowest of these (kJ/mol) |
| --- | --- |
| Oc1ccc(Br)s1 | 27.1 |
| Oc1cscc1Br | 0.0 |
| Sc1ccc(Br)o1 | 56.3 |

**C6H5BrO3 (±1.9 kJ/mol)**

| isomer | enthalpy above the lowest of these (kJ/mol) |
| --- | --- |
| COC(=O)c1cocc1Br | 48.9 |
| O=C(O)Cc1ccc(Br)o1 | 0.0 |

**C12H7N5OS (±3 kJ/mol)**

| isomer | enthalpy above the lowest of these (kJ/mol) |
| --- | --- |
| N#Cc1[nH]cc2ccc(C(=O)Nc3csnn3)cc12 | 0.0 |
| CC(=O)c1nccn1C#Cc1nccc2nnsc12 | 212.8 |
| O=C(CC#Cc1cc2ccsc2nn1)c1c[nH]nn1 | 288.4 |

**C15H17NOS (±1.2 kJ/mol)**

| isomer | enthalpy above the lowest of these (kJ/mol) |
| --- | --- |
| CO/C(CCc1ccccc1)=N/Cc1cccs1 | 0.0 |
| CO/C(CCc1ccccc1)=N\Cc1cccs1 | 14.7 |

**C8H15NO (±0.8 kJ/mol)**

| isomer | enthalpy above the lowest of these (kJ/mol) |
| --- | --- |
| CC[C@H]1CC[C@H](CN)C1=O | 0.0 |
| CC[C@H]1CC[C@@H](CN)C1=O | 2.7 |

**C8H14O3 (±2 kJ/mol)**

| isomer | enthalpy above the lowest of these (kJ/mol) |
| --- | --- |
| C=C(C)[C@](O)(C[C@H]1CO1)OC | 95.0 |
| CO[C@](O)(CC(C)=O)C1CC1 | 0.0 |
| C#CC[C@](O)(CCOC)OC | 141.7 |